**Bond dissociation enthalpies of FC(F)(F)c1cc(Cl)no1 (calculated, isolated molecules, 298.15 K, ±0.02 eV)**

| bond | radicals formed | bond dissociation enthalpy (eV) |
| --- | --- | --- |
| C-F | fluorine atom ([F]) + F[C](F)c1cc(Cl)no1 | 5.102 |
| C-C | F[C](F)F + Clc1c[c]on1 | 4.804 |
| C-Cl | FC(F)(F)c1c[c]no1 + chlorine atom ([Cl]) | 4.244 |
| C-H | FC(F)(F)c1[c]c(Cl)no1 + hydrogen atom ([H]) | 5.369 |